Computed conformers (gas phase, atoms numbered as in the SMILES, hydrogens last, ±0.004 eV):

O[C@H]1[C@H](C(F)F)OCSC1(O)O:

conformer: shape | energy above the lowest (eV)
1: H13-O1-C2-C3 173°; C2-C3-C4-F5 -63°; S9-C10-O11-H19 72°; S9-C10-O12-H20 164°; O1 on C2 equatorial; C4 on C3 equatorial; O11 on C10 equatorial; O12 on C10 axial; hydrogen bond O12-H···O1 2.22 Å | 0.000
2: H13-O1-C2-C3 -71°; C2-C3-C4-F5 -64°; S9-C10-O11-H19 -162°; S9-C10-O12-H20 -64°; O1 on C2 equatorial; C4 on C3 equatorial; O11 on C10 equatorial; O12 on C10 axial | 0.000
3: H13-O1-C2-C3 169°; C2-C3-C4-F5 -41°; S9-C10-O11-H19 73°; S9-C10-O12-H20 163°; O1 on C2 equatorial; C4 on C3 equatorial; O11 on C10 equatorial; O12 on C10 axial; hydrogen bond O12-H···O1 2.19 Å | 0.043
4: H13-O1-C2-C3 61°; C2-C3-C4-F5 69°; S9-C10-O11-H19 -65°; S9-C10-O12-H20 -165°; O1 on C2 equatorial; C4 on C3 equatorial; O11 on C10 axial; O12 on C10 equatorial; hydrogen bond O12-H···O1 2.23 Å | 0.053
5: H13-O1-C2-C3 105°; C2-C3-C4-F5 -57°; S9-C10-O11-H19 -171°; S9-C10-O12-H20 -63°; O1 on C2 equatorial; C4 on C3 equatorial; O11 on C10 equatorial; O12 on C10 axial | 0.117

O[C@H]1[C@@H](C(F)F)OCSC1(O)O:

1: H13-O1-C2-C3 -45°; C2-C3-C4-F5 63°; S9-C10-O11-H19 64°; S9-C10-O12-H20 80°; O1 on C2 axial; C4 on C3 equatorial; O11 on C10 axial; O12 on C10 equatorial; hydrogen bond O12-H···O1 2.17 Å | 0.000
2: H13-O1-C2-C3 -44°; C2-C3-C4-F5 -166°; S9-C10-O11-H19 62°; S9-C10-O12-H20 79°; O1 on C2 axial; C4 on C3 equatorial; O11 on C10 axial; O12 on C10 equatorial; hydrogen bond O12-H···O1 2.19 Å | 0.021
3: H13-O1-C2-C3 37°; C2-C3-C4-F5 58°; S9-C10-O11-H19 76°; S9-C10-O12-H20 57°; O1 on C2 axial; C4 on C3 equatorial; O11 on C10 equatorial; O12 on C10 axial; hydrogen bond O11-H···O1 2.13 Å | 0.068
4: H13-O1-C2-C3 -168°; C2-C3-C4-F5 -55°; S9-C10-O11-H19 41°; S9-C10-O12-H20 -48°; O1 on C2 axial; C4 on C3 equatorial; O11 on C10 axial; O12 on C10 equatorial; hydrogen bond O1-H···O12 2.21 Å | 0.089
5: H13-O1-C2-C3 -168°; C2-C3-C4-F5 -57°; S9-C10-O11-H19 23°; S9-C10-O12-H20 -151°; hydrogen bond O1-H···O12 2.28 Å | 0.254

O[C@H]1[C@H]2CCC[C@H]2[C@@H]1[C@@H](O/C=N\[C@@H]1CCCN1)c1nnn[nH]1:

1: H23-O1-C2-C3 -50°; C7-C8-C9-O10 -177°; C8-C9-O10-C11 -180°; C9-O10-C11-N12 -149°; C11-N12-C13-C14 177°; hydrogen bond N22-H···N17 1.79 Å | 0.000
2: H23-O1-C2-C3 -50°; C7-C8-C9-O10 -176°; C8-C9-O10-C11 -152°; C9-O10-C11-N12 -153°; C11-N12-C13-C14 -164°; hydrogen bond N22-H···N17 1.83 Å | 0.033
3: H23-O1-C2-C3 -170°; C7-C8-C9-O10 59°; C8-C9-O10-C11 55°; C9-O10-C11-N12 -163°; C11-N12-C13-C14 -148°; hydrogen bond O1-H···N19 2.21 Å | 0.296
4: H23-O1-C2-C3 -177°; C7-C8-C9-O10 69°; C8-C9-O10-C11 -89°; C9-O10-C11-N12 -59°; C11-N12-C13-C14 -144°; hydrogen bond O1-H···N19 2.22 Å | 0.320
5: H23-O1-C2-C3 77°; C7-C8-C9-O10 66°; C8-C9-O10-C11 -96°; C9-O10-C11-N12 158°; C11-N12-C13-C14 -151°; hydrogen bond N22-H···O1 1.93 Å | 0.333

O[C@H]1[C@H]2CCC[C@@H]2[C@H]1[C@@H](O/C=N/[C@@H]1CCCN1)c1nnn[nH]1:

1: H23-O1-C2-C3 -163°; C7-C8-C9-O10 -175°; C8-C9-O10-C11 -88°; C9-O10-C11-N12 2°; C11-N12-C13-C14 -123°; hydrogen bond O1-H···N12 1.90 Å | 0.000
2: H23-O1-C2-C3 -177°; C7-C8-C9-O10 164°; C8-C9-O10-C11 -165°; C9-O10-C11-N12 9°; C11-N12-C13-C14 -136°; hydrogen bond N22-H···N12 2.21 Å; hydrogen bond N22-H···N17 2.11 Å | 0.008
3: H23-O1-C2-C3 -177°; C7-C8-C9-O10 29°; C8-C9-O10-C11 -160°; C9-O10-C11-N12 7°; C11-N12-C13-C14 -133°; hydrogen bond O1-H···N19 2.22 Å; hydrogen bond N22-H···N12 2.19 Å; hydrogen bond N22-H···N17 2.16 Å | 0.041
4: H23-O1-C2-C3 -65°; C7-C8-C9-O10 -74°; C8-C9-O10-C11 -159°; C9-O10-C11-N12 7°; C11-N12-C13-C14 -141°; hydrogen bond O1-H···N19 1.92 Å; hydrogen bond N22-H···N12 2.17 Å; hydrogen bond N22-H···N17 2.06 Å | 0.044
5: H23-O1-C2-C3 179°; C7-C8-C9-O10 167°; C8-C9-O10-C11 -160°; C9-O10-C11-N12 1°; C11-N12-C13-C14 -107°; hydrogen bond N22-H···N12 2.23 Å | 0.178